Reaction energies, calculated (gas phase, 298.15 K, from a machine-learned potential, ±3 kJ/mol):

| reaction | reaction enthalpy (kJ/mol) | Gibbs energy of reaction (kJ/mol) | log10 K |
| --- | --- | --- | --- |
| CCC1(C(=O)C(C)C)C=CCCC1 ⇌ C=CC=C(CC)C(=O)C(C)C + ethylene, C=C | 156.6 | 95.4 | -16.7 |
| C=CC=C(CC)C(O)(OC)C(C)C ⇌ C=CC=C(CC)C(=O)C(C)C + methanol, CO | 21.2 | -35.9 | 6.3 |
| C=CCC(Br)(CC)C(=O)C(C)C ⇌ C=CC=C(CC)C(=O)C(C)C + hydrogen bromide, Br | 45.9 | -2.2 | 0.4 |
| CCC(=CC1CC=CCC1)C(=O)C(C)C ⇌ C=CC=C(CC)C(=O)C(C)C + 1,3-butadiene, C=CC=C | 141.6 | 78.8 | -13.8 |
| C=CCC(CCC#N)C(C)=NC + water, O ⇌ C=CCC(CCC#N)C(C)=O + methylamine, CN | 6.1 | -0.5 | 0.1 |
| C=CCC(CCC#N)C(C)O ⇌ C=CCC(CCC#N)C(C)=O + hydrogen, [H][H] | 53.9 | 15.4 | -2.7 |
| CC(=O)C(CCC#N)CCCO ⇌ C=CCC(CCC#N)C(C)=O + water, O | 37.3 | -9.5 | 1.7 |
| C=CCC(CCC#N)C(=O)CCl + hydrogen chloride, Cl ⇌ C=CCC(CCC#N)C(C)=O + chlorine, ClCl | 104.5 | 100.6 | -17.6 |
| OC(CCl)Cc1ccccc1 + hydrogen chloride, Cl ⇌ ClCC(Cl)Cc1ccccc1 + water, O | -13.9 | -15.3 | 2.7 |
| ClCC(Cl)Cc1ccc(Cl)cc1 + hydrogen chloride, Cl ⇌ ClCC(Cl)Cc1ccccc1 + chlorine, ClCl | 123.0 | 120.8 | -21.2 |
| ClCC(Cl)C(Cl)c1ccccc1 + hydrogen chloride, Cl ⇌ ClCC(Cl)Cc1ccccc1 + chlorine, ClCl | 113.4 | 110.5 | -19.4 |
| OCC(Cl)Cc1ccccc1 + hydrogen chloride, Cl ⇌ ClCC(Cl)Cc1ccccc1 + water, O | -17.3 | -18.1 | 3.2 |
| COCOc1ccc([N+](=O)[O-])c(C)c1 + water, O ⇌ COCOc1cccc(C)c1 + nitric acid, O[N+](=O)[O-] | 124.5 | 115.0 | -20.1 |
| Cc1cccc(OCOCCl)c1 + hydrogen chloride, Cl ⇌ COCOc1cccc(C)c1 + chlorine, ClCl | 132.2 | 128.6 | -22.5 |
| COCOc1cccc(CCl)c1 + hydrogen chloride, Cl ⇌ COCOc1cccc(C)c1 + chlorine, ClCl | 114.6 | 110.5 | -19.4 |
| COCOc1cc(C)cc([N+](=O)[O-])c1 + water, O ⇌ COCOc1cccc(C)c1 + nitric acid, O[N+](=O)[O-] | 129.9 | 124.1 | -21.7 |
| OB(O)c1csnc1Cl + hydrogen chloride, Cl ⇌ OB(O)c1cnsc1 + chlorine, ClCl | 114.7 | 111.5 | -19.5 |
| OB(O)c1cnsc1Cl + hydrogen chloride, Cl ⇌ OB(O)c1cnsc1 + chlorine, ClCl | 101.9 | 99.2 | -17.4 |
| O=[N+]([O-])c1nscc1B(O)O + water, O ⇌ OB(O)c1cnsc1 + nitric acid, O[N+](=O)[O-] | 97.5 | 91.5 | -16.0 |
| O=[N+]([O-])c1sncc1B(O)O + water, O ⇌ OB(O)c1cnsc1 + nitric acid, O[N+](=O)[O-] | 94.0 | 85.6 | -15.0 |
| CC(=O)NCC(C)(C)C + ethylbenzene, CCc1ccccc1 ⇌ CC(C)(C)CNC(=O)CCc1ccccc1 + methane, C | -19.8 | -1.2 | 0.2 |
| CC(C)(C)CN + O=C(O)CCc1ccccc1 ⇌ CC(C)(C)CNC(=O)CCc1ccccc1 + water, O | -35.8 | -25.5 | 4.5 |
| CC(C)(C)CNC(=O)CCc1ccccc1[N+](=O)[O-] + water, O ⇌ CC(C)(C)CNC(=O)CCc1ccccc1 + nitric acid, O[N+](=O)[O-] | 126.0 | 117.6 | -20.6 |
| ethane, CC + CC(C)CNC(=O)CCc1ccccc1 ⇌ CC(C)(C)CNC(=O)CCc1ccccc1 + methane, C | -18.9 | -12.3 | 2.2 |
| COC(=O)c1nc2ccc(C)cc2[nH]1 + formic acid, O=CO ⇌ COC(=O)c1nc2ccc(C(=O)O)cc2[nH]1 + methane, C | -43.1 | -31.5 | 5.5 |
| methyl formate, COC=O + Cc1nc2ccc(C(=O)O)cc2[nH]1 ⇌ COC(=O)c1nc2ccc(C(=O)O)cc2[nH]1 + methane, C | -20.0 | -8.1 | 1.4 |
| COC(=O)c1nc2cc(Cl)c(C(=O)O)cc2[nH]1 + hydrogen chloride, Cl ⇌ COC(=O)c1nc2ccc(C(=O)O)cc2[nH]1 + chlorine, ClCl | 93.9 | 91.8 | -16.1 |
| COC(=O)c1nc2ccc(C(=O)O)c(Cl)c2[nH]1 + hydrogen chloride, Cl ⇌ COC(=O)c1nc2ccc(C(=O)O)cc2[nH]1 + chlorine, ClCl | 101.4 | 98.9 | -17.3 |
| CCc1onc(C(=O)OC)c1[N+](=O)[O-] + water, O ⇌ CCc1cc(C(=O)OC)no1 + nitric acid, O[N+](=O)[O-] | 89.3 | 83.3 | -14.6 |
| CCc1cc(C(=O)O)no1 + methanol, CO ⇌ CCc1cc(C(=O)OC)no1 + water, O | -19.5 | -15.3 | 2.7 |
| CCc1cc(C(=O)OCCl)no1 + hydrogen chloride, Cl ⇌ CCc1cc(C(=O)OC)no1 + chlorine, ClCl | 115.7 | 112.2 | -19.7 |
| COC(=O)c1cc(CCCl)on1 + hydrogen chloride, Cl ⇌ CCc1cc(C(=O)OC)no1 + chlorine, ClCl | 114.9 | 111.4 | -19.5 |
| N#CCC(O)(O)Oc1ccc(Cl)cc1 + hydrogen chloride, Cl ⇌ N#CCC(O)(O)Oc1ccccc1 + chlorine, ClCl | 120.5 | 118.1 | -20.7 |
| N#CCC(O)(O)Oc1cccc([N+](=O)[O-])c1 + water, O ⇌ N#CCC(O)(O)Oc1ccccc1 + nitric acid, O[N+](=O)[O-] | 123.6 | 116.9 | -20.5 |
| NC(=O)CC(O)(O)Oc1ccccc1 ⇌ N#CCC(O)(O)Oc1ccccc1 + water, O | 91.0 | 42.9 | -7.5 |
| hydrogen cyanide, C#N + CCC(O)(O)Oc1ccccc1 ⇌ N#CCC(O)(O)Oc1ccccc1 + methane, C | -35.5 | -33.0 | 5.8 |
| O=CCC(O)C(O)c1ccccc1 ⇌ O=CC=CC(O)c1ccccc1 + water, O | 51.9 | 2.0 | -0.3 |
| O=CC(Cl)CC(O)c1ccccc1 ⇌ O=CC=CC(O)c1ccccc1 + hydrogen chloride, Cl | 51.3 | 7.1 | -1.3 |
| O=CC1CC=CCC1C(O)c1ccccc1 ⇌ O=CC=CC(O)c1ccccc1 + 1,3-butadiene, C=CC=C | 158.5 | 93.1 | -16.3 |
| O=CC(Br)CC(O)c1ccccc1 ⇌ O=CC=CC(O)c1ccccc1 + hydrogen bromide, Br | 60.9 | 15.2 | -2.7 |